Computed bond strengths (isolated molecules, 298.15 K, some bonds left out, ±0.5 kcal/mol)

**O=CC(CO)CCO**

bond	radicals formed	bond dissociation enthalpy (kcal/mol)
O-H	[O]CC(C=O)CCO + [H]	107.1
O-H	[O]CCC(C=O)CO + [H]	106.5
C-H	O=CC([CH]CO)CO + [H]	99.3
C-O	[CH2]C(C=O)CCO + [OH]	96.5
C-H	O=CC(CO)C[CH]O + [H]	96.4
C-O	[CH2]CC(C=O)CO + [OH]	95.8
C-H	O=CC([CH]O)CCO + [H]	95.0
C-H	O=[C]C(CO)CCO + [H]	91.3
C-H	O=C[C](CO)CCO + [H]	88.6
C-C	[CH2]C(C=O)CO + [CH2]O	87.9
C-C	[CH]=O + OC[CH]CCO	83.5
C-C	O=C[CH]CO + [CH2]CO	82.9
C-C	O=C[CH]CCO + [CH2]O	78.4

**Cc1nc(N(C)C)co1**

bond	radicals formed	bond dissociation enthalpy (kcal/mol)
C-C	[CH3] + CN(C)c1co[c]n1	113.1
C-H	Cc1nc(N(C)C)[c]o1 + [H]	112.7
C-N	Cc1n[c]co1 + C[N]C	103.3
C-H	[CH2]N(C)c1coc(C)n1 + [H]	92.1
C-H	[CH2]c1nc(N(C)C)co1 + [H]	88.7
C-N	C[N]c1coc(C)n1 + [CH3]	68.5

**CC=CCF**

bond	radicals formed	bond dissociation enthalpy (kcal/mol)
C-H	CC=[C]CF + [H]	110.5
C-H	C[C]=CCF + [H]	108.4
C-C	[CH]=CC + [CH2]F	102.6
C-C	[CH3] + [CH]=CCF	102.4
C-F	[CH2]C=CC + [F]	97.5
C-H	[CH2]C=CCF + [H]	87.7
C-H	CC=C[CH]F + [H]	84.7

**C1CC2NCSC2C1**

bond	radicals formed	bond dissociation enthalpy (kcal/mol)
C-H	[CH]1CC2NCSC2C1 + [H]	95.1
C-H	[CH]1CCC2NCSC12 + [H]	94.4
C-H	[CH]1CCC2SCNC12 + [H]	94.1
N-H	C1CC2[N]CSC2C1 + [H]	91.9
C-H	C1C[C]2NCSC2C1 + [H]	91.0
C-H	C1C[C]2SCNC2C1 + [H]	90.1
C-H	[CH]1NC2CCCC2S1 + [H]	88.2

**CSC1CCCC(O)N1**

bond	radicals formed	bond dissociation enthalpy (kcal/mol)
O-H	CSC1CCCC([O])N1 + [H]	106.7
C-H	CSC1CC[CH]C(O)N1 + [H]	102.3
C-H	CSC1[CH]CCC(O)N1 + [H]	99.3
C-H	CSC1C[CH]CC(O)N1 + [H]	98.8
N-H	CSC1CCCC(O)[N]1 + [H]	97.8
C-H	[CH2]SC1CCCC(O)N1 + [H]	96.3
C-H	CSC1CCC[C](O)N1 + [H]	95.2
C-O	CSC1CCC[CH]N1 + [OH]	94.8
C-H	CS[C]1CCCC(O)N1 + [H]	90.0
C-S	[CH3] + OC1CCCC([S])N1	75.1
C-S	C[S] + OC1CCC[CH]N1	68.3

**O=C(NBr)NCCl**

bond	radicals formed	bond dissociation enthalpy (kcal/mol)
N-H	O=C([N]CCl)NBr + [H]	107.9
C-H	O=C(NBr)N[CH]Cl + [H]	95.7
N-H	O=C([N]Br)NCCl + [H]	95.2
C-N	[NH]C(=O)NBr + [CH2]Cl	93.1
C-N	O=[C]NCCl + [NH]Br	83.8
C-Cl	[CH2]NC(=O)NBr + [Cl]	78.6
Br-N	[NH]C(=O)NCCl + [Br]	52.6

**N#CC1CC(B(O)O)N1**

bond	radicals formed	bond dissociation enthalpy (kcal/mol)
B-O	N#CC1CC([B]O)N1 + [OH]	151.3
C-C	[C]#N + OB(O)C1C[CH]N1	114.5
O-H	N#CC1CC(B([O])O)N1 + [H]	113.1
C-H	N#CC1[CH]C(B(O)O)N1 + [H]	101.7
C-B	N#CC1C[CH]N1 + O[B]O	99.6
N-H	N#CC1CC(B(O)O)[N]1 + [H]	96.2
C-H	N#CC1C[C](B(O)O)N1 + [H]	86.3
C-H	N#C[C]1CC(B(O)O)N1 + [H]	85.6

**CC(=O)C1CCCO1**

bond	radicals formed	bond dissociation enthalpy (kcal/mol)
C-H	CC(=O)C1C[CH]CO1 + [H]	98.3
C-H	CC(=O)C1[CH]CCO1 + [H]	98.2
C-H	[CH2]C(=O)C1CCCO1 + [H]	95.5
C-H	CC(=O)C1CC[CH]O1 + [H]	94.1
C-C	[CH3] + O=[C]C1CCCO1	85.0
C-H	CC(=O)[C]1CCCO1 + [H]	79.7
C-C	C[C]=O + [CH]1CCCO1	78.0